Pyramid cut from calcium oxide, Ca10O10, computed

Root-mean-square spreads of the atoms along three axes (Å): as cut 2.4 × 2.4 × 0.9, relaxed 2.2 × 2.1 × 1.5

Energy released: 6.6 eV, ±2%